Conformers of COC(=O)c1cccc(CCC#N)c1 (calculated, gas phase, atoms numbered as in the SMILES, hydrogens last, from a machine-learned potential, ±0.4 kJ/mol)

conformer	shape	relative energy (kJ/mol)
1	C1-O2-C3-O4 0°; O2-C3-C5-C6 -2°; C8-C9-C10-C11 -90°; C9-C10-C11-C12 65°	0.00
2	C1-O2-C3-O4 0°; O2-C3-C5-C6 -179°; C8-C9-C10-C11 89°; C9-C10-C11-C12 -65°	1.17
3	C1-O2-C3-O4 0°; O2-C3-C5-C6 2°; C8-C9-C10-C11 92°; C9-C10-C11-C12 -179°	1.42
4	C1-O2-C3-O4 0°; O2-C3-C5-C6 -179°; C8-C9-C10-C11 89°; C9-C10-C11-C12 -180°	1.74